# Tautomeric equilibria (computed, isolated molecules, 298.15 K, ±0.3 to 0.8 kcal/mol)

tautomer A                    tautomer B                    ΔH (A to B) (kcal/mol)  ΔG (A to B) (kcal/mol)  B at equilibrium (%)
ON=C(CCl)c1cccs1              O=NC(CCl)c1cccs1              19.2                    18.2                    <1
ON=C(CF)CC(F)(F)F             O=NC(CF)CC(F)(F)F             16.5                    16.2                    <1
ON=C(CF)Cc1ccc(Cl)cc1         O=NC(CF)Cc1ccc(Cl)cc1         17.0                    17.1                    <1
O=NC(CO)CC=C(O)O              O=NC(CO)CCC(=O)O              -20.2                   -20.7                   >99
O=C(O)CCC(CO)=NO              O=NC(CO)CCC(=O)O              18.3                    17.8                    <1
OCC(CC=C(O)O)=NO              O=NC(CO)CCC(=O)O              -4.8                    -5.0                    >99
OCCC(CO)=NO                   O=NC(CO)CCO                   18.1                    17.8                    <1
ON=C(COc1ccccc1)c1ccc(Cl)cc1  O=NC(COc1ccccc1)c1ccc(Cl)cc1  17.5                    16.6                    <1
ON=C(C[SiH3])CCl              O=NC(C[SiH3])CCl              19.2                    19.1                    <1
ON=C(C[SiH3])c1cccs1          O=NC(C[SiH3])c1cccs1          21.2                    20.6                    <1